Electron affinities of radicals, computed (isolated molecules, 298.15 K, from a machine-learned potential, ±0.02 eV):

{"radical": "CC([O])c1ccncc1", "anion": "CC([O-])c1ccncc1", "electron_affinity_ev": 2.486}